# Enthalpies of isomers, calculated (isolated molecules, 298.15 K)

## C17H33N3O3 (±0.014 eV)

| isomer | enthalpy above the lowest of these (eV) |
| --- | --- |
| N[C@@H]1CCN[C@@H]2C[C@@H](O)C[C@@]2(O[C@@H]2CC[C@H](CCO)CN2)CC1 | 0.000 |
| N[C@@H]1CCN[C@@H]2C[C@H](O)C[C@@]2(O[C@@H]2CC[C@@H](CCO)CN2)CC1 | 0.036 |
| N[C@@H]1CCN[C@@H]2C[C@H](O)C[C@]2(O[C@H]2CC[C@@H](CCO)CN2)CC1 | 0.086 |
| N[C@@H]1CCN[C@H]2C[C@@H](O)C[C@@]2(O[C@@H]2CC[C@@H](CCO)CN2)CC1 | 0.191 |

## C11H14N2O2 (±0.011 eV)

| isomer | enthalpy above the lowest of these (eV) |
| --- | --- |
| Cc1ccc(/C=C/N(C)C[N+](=O)[O-])cc1 | 0.000 |
| Cc1ccc(/C=C\N(C)C[N+](=O)[O-])cc1 | 0.145 |

## C4H5NO2 (±0.014 eV)

| isomer | enthalpy above the lowest of these (eV) |
| --- | --- |
| NC(=O)/C=C/C=O | 0.000 |
| Cc1nc(O)co1 | 0.019 |
| Cc1cc(O)on1 | 1.021 |
| C=CC(=C)[N+](=O)[O-] | 3.566 |

## C7H10S (±0.016 eV)

| isomer | enthalpy above the lowest of these (eV) |
| --- | --- |
| SC1=C[C@@H]2CC[C@H]1C2 | 0.000 |
| C[C@H]1C=C[C@H](S)C=C1 | 0.089 |
| CSC1C=CCC=C1 | 0.162 |
| C=CC(=C)/C=C/SC | 0.966 |
| C#C[C@@H]1CCC[C@H]1S | 0.976 |
| C#C[C@@H]1CC[C@@H](S)C1 | 1.015 |
| C=C/C=C/SCC=C | 1.041 |
| C=C(C)C1=C[C@@H](S)C1 | 1.042 |
| C=C(/C=C/S)C1CC1 | 1.174 |
| C=CSC(C=C)C=C | 1.303 |
| CC#C[C@@H]1CC[C@H]1S | 1.584 |
| C#C[C@@H]1CC[C@H]1SC | 1.817 |

## C7H13NO2S (±0.009 eV)

| isomer | enthalpy above the lowest of these (eV) |
| --- | --- |
| C=CC/N=C(\C[S@@](C)=O)OC | 0.000 |
| C=CC/N=C(/C[S@@](C)=O)OC | 0.133 |

## C8H8N4O4S (±0.03 eV)

| isomer | enthalpy above the lowest of these (eV) |
| --- | --- |
| COC(=O)c1cc2n[nH]nc2cc1S(N)(=O)=O | 0.000 |
| C[C@@H](Oc1cc(C#N)nc(C=O)n1)S(N)(=O)=O | 0.129 |
| CS(=O)(=O)c1conc1CC(=O)c1nnc[nH]1 | 1.497 |
| NS(=O)(=O)[C@@](O)(c1ccccc1)c1nnon1 | 2.041 |
| CS(=O)(=O)c1c(Cc2cnno2)cnnc1O | 2.400 |

## C13H14S (±0.01 eV)

| isomer | enthalpy above the lowest of these (eV) |
| --- | --- |
| S/C=C/C=C/C=C/Cc1ccccc1 | 0.000 |
| S/C=C/C=C\C=C\Cc1ccccc1 | 0.042 |
| S/C=C/C=C/C=C\Cc1ccccc1 | 0.052 |
| S/C=C/C=C\C=C/Cc1ccccc1 | 0.118 |

## C10H12F2N2OS (±0.011 eV)

| isomer | enthalpy above the lowest of these (eV) |
| --- | --- |
| O/N=C/c1ccc(N(CS)CC(F)F)cc1 | 0.000 |
| O/N=C\c1ccc(N(CS)CC(F)F)cc1 | 0.073 |